Distorted molecules: calculated positions (Å) and forces (kJ/mol/Å, ±0.9); atoms in the order of the SMILES, hydrogens last

C=C(CO/C=C/B(O)O)c1ccc(OC)cc1:

Energy above the relaxed shape: 858.6 kJ/mol

atom x y z Fx Fy Fz
C1 -2.798 1.117 0.965 469.7 29.8 -495.8
C2 -1.507 0.664 0.500 -426.9 542.3 117.0
C3 -0.885 1.501 -0.619 -127.8 148.9 -151.3
O4 -0.474 0.570 -1.509 170.3 -139.0 -464.8
C5 0.104 1.107 -2.795 -192.5 -884.4 437.2
C6 0.316 2.275 -3.111 113.1 781.2 -151.2
B7 1.123 2.615 -4.497 -728.8 589.4 1308.9
O8 1.469 1.752 -5.174 126.2 -1389.3 -210.4
O9 1.262 3.849 -4.677 280.2 331.8 -478.0
C10 -0.717 -0.225 1.277 454.2 310.9 -469.7
C11 0.825 -0.187 0.996 -692.8 -690.9 538.6
C12 1.488 -1.124 1.661 47.2 -138.7 117.1
C13 0.809 -2.225 2.499 1141.9 124.6 -166.3
O14 1.733 -3.134 3.067 -72.9 266.0 -72.6
C15 1.129 -4.135 3.810 19.9 -264.7 -207.5
C16 -0.394 -2.353 2.498 -1328.7 93.2 -86.6
C17 -1.321 -1.263 1.664 358.7 -652.2 528.2
H18 -3.255 0.764 1.768 -162.8 -161.6 335.1
H19 -3.362 1.808 0.346 22.0 -2.6 6.9
H20 0.050 2.064 -0.451 -65.3 53.7 117.0
H21 -1.602 2.206 -1.298 87.9 -102.5 239.7
H22 0.361 0.182 -3.344 -10.2 84.1 18.2
H23 0.001 3.163 -2.452 48.6 -146.3 -87.2
H24 1.805 2.049 -5.882 414.8 253.1 -842.5
H25 1.001 4.520 -4.154 -134.6 255.7 257.9
H26 1.159 0.605 0.656 337.5 675.1 -349.7
H27 2.560 -1.013 1.632 30.7 -69.6 29.7
H28 2.090 -4.705 4.078 -204.1 47.0 83.0
H29 0.556 -4.832 3.030 82.9 104.5 161.7
H30 0.346 -3.755 4.503 109.2 -46.3 24.6
H31 -1.080 -3.010 3.098 127.9 30.5 -79.2
H32 -2.307 -1.375 1.842 -295.5 -33.6 -8.0

Bond to hydrogen, length, relaxed length, force on H away from its neighbour:
C1–H18 0.989 1.079 405.0
C1–H19 1.086 1.081 -17.0
C3–H20 1.104 1.095 -10.1
C3–H21 1.213 1.092 -245.6
C5–H22 1.106 1.081 -81.7
C6–H23 1.150 1.083 -176.3
O8–H24 0.838 0.958 967.7
O9–H25 0.890 0.956 383.9
C11–H26 0.924 1.082 829.0
C12–H27 1.078 1.080 22.6
C15–H28 1.149 1.084 -174.7
C15–H29 1.193 1.091 -206.6
C15–H30 1.113 1.090 -77.3
C16–H31 1.123 1.079 -138.2
C17–H32 1.008 1.081 291.3

C=C[C@H](S/C=C/C(=C)C)c1ccccc1:

Energy above the relaxed shape: 680.2 kJ/mol

atom x y z Fx Fy Fz
C1 4.314 -1.057 0.447 249.1 545.1 220.1
C2 3.089 -1.313 0.160 591.5 -1119.2 -145.2
C3 2.045 -0.637 0.047 -1041.8 1148.9 250.5
S4 0.839 -0.957 1.736 143.4 -91.0 -62.7
C5 -0.585 -0.087 1.419 -197.0 100.0 -7.2
C6 -1.345 0.376 2.464 308.0 14.1 236.6
C7 -2.526 1.166 2.417 -22.5 10.2 -518.8
C8 -3.256 1.597 3.424 279.4 -0.2 331.0
C9 -2.924 1.448 0.844 -845.6 -530.8 871.2
C10 1.072 -0.598 -1.079 211.2 333.8 -167.8
C11 0.962 0.658 -1.993 583.3 92.0 935.2
C12 0.465 0.682 -3.148 -312.6 -616.3 -158.9
C13 -0.186 -0.548 -3.503 -157.8 -132.2 17.3
C14 -0.277 -1.732 -2.657 210.9 360.5 -226.2
C15 0.564 -1.745 -1.502 -325.9 -66.0 -226.4
H16 5.154 -1.686 0.400 52.5 -79.6 5.1
H17 4.521 0.109 0.845 -28.6 -300.4 -116.6
H18 2.912 -2.456 -0.147 45.4 194.3 46.1
H19 2.243 0.518 0.428 -23.3 -232.8 -128.7
H20 -0.983 0.035 0.387 52.7 -31.6 71.2
H21 -0.815 0.385 3.513 -104.1 -47.3 -178.7
H22 -2.678 1.546 4.441 -151.5 -34.1 -153.2
H23 -4.037 2.284 3.406 -124.5 73.8 -42.6
H24 -3.299 0.508 0.467 96.4 -77.5 -53.4
H25 -2.393 1.914 0.257 534.4 470.7 -523.9
H26 -3.994 1.789 0.983 120.2 103.4 -45.9
H27 1.581 1.662 -1.574 -174.9 -275.3 -85.4
H28 0.383 1.477 -3.688 -27.7 438.3 -328.2
H29 -0.817 -0.497 -4.406 46.3 -41.1 33.5
H30 -0.679 -2.576 -3.159 -55.2 -73.7 29.7
H31 0.450 -2.607 -0.934 68.0 -136.2 122.2

Bond to hydrogen, length, relaxed length, force on H away from its neighbour:
C1–H16 1.050 1.080 89.4
C1–H17 1.249 1.083 -322.2
C2–H18 1.197 1.084 -204.1
C3–H19 1.232 1.090 -261.7
C5–H20 1.113 1.083 -88.3
C6–H21 1.175 1.084 -206.8
C8–H22 1.171 1.082 -206.4
C8–H23 1.040 1.082 142.9
C9–H24 1.080 1.090 52.6
C9–H25 0.919 1.092 882.5
C9–H26 1.132 1.088 -88.1
C11–H27 1.252 1.082 -335.9
C12–H28 0.965 1.081 547.4
C13–H29 1.103 1.081 -55.8
C14–H30 1.061 1.081 65.5
C15–H31 1.039 1.082 172.4

[N-]=[N+]=N/C=C/[SiH3]:

Energy above the relaxed shape: 14.7 kJ/mol

atom x y z Fx Fy Fz
N1 -1.023 0.307 3.847 -0.2 -1.2 4.6
N2 -0.995 0.532 2.739 0.1 2.2 -7.5
N3 -1.062 0.890 1.554 -1.3 -0.6 5.0
C4 -0.259 0.151 0.658 0.0 1.4 -4.0
C5 -0.239 0.434 -0.649 3.1 -2.3 5.4
Si6 0.811 -0.528 -1.827 146.7 113.0 183.0
H7 0.333 -0.651 1.089 0.3 0.4 0.3
H8 -0.866 1.252 -0.986 -1.6 2.5 0.0
H9 1.534 -1.561 -1.057 1.8 0.8 2.3
H10 1.785 0.348 -2.505 3.6 3.2 1.4
H11 0.050 -1.124 -2.780 -152.6 -119.5 -190.5

Bond to hydrogen, length, relaxed length, force on H away from its neighbour:
C4–H7 1.086 1.086 0.0
C5–H8 1.084 1.084 2.8
Si6–H9 1.477 1.477 1.5
Si6–H10 1.475 1.475 3.6
Si6–H11 1.357 1.476 271.8

C=C(C)/C(CC(F)F)=N/C:

Energy above the relaxed shape: 451.4 kJ/mol

atom x y z Fx Fy Fz
C1 1.668 1.242 -1.225 190.4 686.3 250.3
C2 0.956 0.246 -1.054 -440.2 -1052.8 -302.5
C3 1.174 -1.105 -2.058 557.2 783.9 92.9
C4 -0.200 -0.108 -0.189 -535.8 1.3 114.8
C5 -0.718 1.090 0.742 194.4 -331.9 -56.9
C6 0.180 0.968 1.973 71.3 -155.3 -758.6
F7 -0.081 1.943 2.642 -162.8 628.3 649.8
F8 0.008 -0.167 2.542 -67.0 -283.6 229.8
N9 -1.057 -1.199 -0.301 991.2 416.3 -447.3
C10 -2.053 -1.516 0.458 -444.2 -40.7 550.8
H11 2.495 1.505 -1.854 -4.0 -45.9 -30.3
H12 1.353 1.982 -0.434 101.8 24.6 -106.0
H13 2.166 -0.751 -2.601 -155.8 -134.2 108.8
H14 0.518 -1.192 -2.765 -407.9 -67.7 -336.1
H15 1.276 -1.799 -1.384 65.8 -422.9 272.1
H16 -1.707 0.993 1.114 -104.8 -33.1 -8.9
H17 -0.603 2.004 0.219 26.2 88.6 -18.8
H18 1.167 1.042 1.630 195.8 -25.3 -21.3
H19 -1.887 -1.414 1.638 -50.3 35.0 -218.0
H20 -2.324 -2.542 0.354 -8.4 -94.9 -20.6
H21 -2.955 -0.990 0.108 -12.9 24.0 56.1

Bond to hydrogen, length, relaxed length, force on H away from its neighbour:
C1–H11 1.072 1.080 3.4
C1–H12 1.128 1.080 -86.6
C3–H13 1.185 1.087 -220.4
C3–H14 0.968 1.089 527.8
C3–H15 0.973 1.089 497.1
C5–H16 1.061 1.087 97.6
C5–H17 1.059 1.089 88.6
C6–H18 1.048 1.089 189.7
C10–H19 1.196 1.090 -219.1
C10–H20 1.066 1.085 95.5
C10–H21 1.101 1.094 4.2

OC(O)(CCl)C(F)F:

Energy above the relaxed shape: 60.9 kJ/mol

atom x y z Fx Fy Fz
O1 -0.927 -1.123 0.681 -25.7 -15.3 -204.7
C2 -0.309 -0.037 0.007 -47.5 -4.1 48.0
O3 -1.251 0.879 -0.480 -15.0 2.5 3.1
C4 0.650 -0.494 -1.134 -306.2 377.3 -133.6
Cl5 -0.194 -1.490 -2.263 -86.8 -103.1 -79.1
C6 0.519 0.617 1.077 185.9 -170.3 235.0
F7 -0.246 1.260 1.981 -53.7 11.0 -0.4
F8 1.321 1.539 0.537 46.5 21.5 -21.9
H9 -1.377 -1.587 -0.077 38.9 28.2 123.7
H10 -1.794 1.255 0.251 79.7 -65.1 -54.6
H11 1.381 -1.060 -0.746 281.3 -147.1 127.6
H12 0.933 0.406 -1.765 20.5 -104.0 130.1
H13 1.148 -0.182 1.727 -117.8 168.4 -173.1

Bond to hydrogen, length, relaxed length, force on H away from its neighbour:
O1–H9 0.996 0.964 -124.8
O3–H10 0.985 0.963 -109.3
C4–H11 1.003 1.085 337.5
C4–H12 1.135 1.084 -149.7
C6–H13 1.207 1.088 -266.1

CC(=O)C/C=C\C=C=O:

Energy above the relaxed shape: 233.7 kJ/mol

atom x y z Fx Fy Fz
C1 -1.995 1.526 0.170 -82.4 159.1 -140.8
C2 -1.120 0.592 0.853 174.8 69.6 -62.5
O3 -1.505 -0.428 1.299 -104.8 -275.2 136.3
C4 0.407 0.886 0.936 -262.0 229.1 -334.0
C5 0.988 0.751 -0.415 116.1 -654.5 -346.6
C6 1.192 -0.641 -1.027 -296.8 515.2 764.2
C7 0.948 -1.892 -0.301 -276.6 859.1 307.6
C8 1.258 -2.945 -0.806 236.9 -1172.0 -334.7
O9 1.509 -4.083 -1.159 -57.6 394.5 72.4
H10 -1.605 1.766 -0.837 -11.2 -2.5 51.7
H11 -3.069 1.336 0.091 39.6 -89.0 6.4
H12 -1.984 2.422 0.750 33.3 101.9 25.4
H13 0.528 1.927 1.059 19.3 119.0 138.4
H14 0.752 0.263 1.646 155.8 -173.2 227.5
H15 1.246 1.529 -1.143 -28.1 3.0 82.0
H16 1.669 -0.674 -1.856 280.0 -19.8 -541.4
H17 0.279 -1.778 0.579 63.7 -64.2 -51.8

Bond to hydrogen, length, relaxed length, force on H away from its neighbour:
C1–H10 1.106 1.090 -51.6
C1–H11 1.094 1.084 -23.9
C1–H12 1.067 1.091 99.7
C4–H13 1.055 1.091 135.7
C4–H14 1.006 1.090 321.4
C5–H15 1.096 1.081 -58.9
C6–H16 0.957 1.081 609.2
C7–H17 1.111 1.082 -86.0

C=C[C@H](S)S/C=C/c1ccccc1:

Energy above the relaxed shape: 36.1 kJ/mol

atom x y z Fx Fy Fz
C1 0.718 0.056 -3.719 -104.7 46.3 50.0
C2 1.264 1.149 -3.229 154.0 102.8 49.3
C3 0.537 2.249 -2.511 80.3 -28.5 9.1
S4 0.854 3.812 -3.347 90.0 -81.3 -123.7
S5 1.083 2.402 -0.763 20.2 20.0 -48.4
C6 0.558 0.872 -0.145 -23.9 -68.3 -39.6
C7 0.075 0.748 1.092 -42.8 173.0 128.1
C8 -0.313 -0.490 1.763 12.4 31.2 -74.4
C9 0.039 -1.737 1.263 27.5 4.9 -42.3
C10 -0.387 -2.872 1.916 32.1 -133.0 -45.5
C11 -1.166 -2.813 3.068 -27.6 8.0 66.8
C12 -1.538 -1.570 3.587 32.3 -4.3 -42.7
C13 -1.105 -0.431 2.881 -126.8 159.8 241.3
H14 1.274 -0.716 -4.164 57.2 -71.6 -50.1
H15 -0.345 -0.049 -3.616 -37.1 -29.9 -15.8
H16 2.353 1.301 -3.264 -43.1 -9.5 -8.0
H17 -0.498 2.046 -2.513 -120.0 -16.1 4.9
H18 0.267 4.567 -2.492 -77.8 91.2 113.2
H19 0.628 -0.004 -0.803 17.9 39.7 14.8
H20 -0.093 1.716 1.687 29.8 -147.5 -79.9
H21 0.650 -1.776 0.355 -17.0 -25.4 42.6
H22 -0.077 -3.853 1.514 -27.0 58.6 31.6
H23 -1.462 -3.717 3.606 15.1 21.9 -34.3
H24 -2.113 -1.506 4.523 30.2 10.7 -67.7
H25 -1.396 0.593 3.313 49.1 -152.8 -79.1

Bond to hydrogen, length, relaxed length, force on H away from its neighbour:
C1–H14 1.050 1.080 104.1
C1–H15 1.073 1.083 38.2
C2–H16 1.100 1.083 -43.7
C3–H17 1.055 1.089 120.8
S4–H18 1.283 1.339 164.7
C6–H19 1.098 1.085 -39.4
C7–H20 1.149 1.084 -170.1
C9–H21 1.095 1.081 -43.9
C10–H22 1.105 1.080 -71.1
C11–H23 1.093 1.081 -39.1
C12–H24 1.100 1.081 -72.7
C13–H25 1.149 1.083 -178.4

C=C[C@H](S/C=C\OC(F)(F)F)c1ccc(F)cc1:

Energy above the relaxed shape: 32.7 kJ/mol

atom x y z Fx Fy Fz
C1 0.769 -2.860 -1.181 -131.4 186.4 48.0
C2 -0.160 -1.948 -0.770 108.0 -86.0 -11.1
C3 0.099 -0.464 -0.702 -211.0 -38.5 1.9
S4 0.046 0.148 1.017 56.9 -42.0 34.5
C5 1.382 -0.823 1.681 -19.6 124.9 79.8
C6 2.019 -0.493 2.822 -91.2 -73.4 -165.1
O7 1.603 0.605 3.502 60.7 111.5 181.1
C8 2.481 1.044 4.488 -3.6 83.5 -169.7
F9 2.737 0.144 5.397 1.9 -52.3 36.2
F10 3.671 1.388 3.912 -93.0 -14.4 62.0
F11 1.954 2.113 5.074 24.3 -55.9 -46.6
C12 -0.990 0.315 -1.471 81.2 -13.5 23.1
C13 -2.325 0.281 -1.072 -0.1 24.5 -40.6
C14 -3.276 0.995 -1.787 187.8 -3.2 -61.9
C15 -2.866 1.722 -2.897 -82.7 54.9 6.0
F16 -3.785 2.431 -3.584 -16.5 -15.9 11.2
C17 -1.573 1.833 -3.302 144.2 -104.6 45.1
C18 -0.623 1.085 -2.571 41.8 28.9 -32.8
H19 0.544 -3.894 -1.209 -13.8 -75.7 0.8
H20 1.724 -2.528 -1.534 38.3 5.5 -11.3
H21 -1.125 -2.288 -0.393 14.8 9.4 -15.4
H22 1.045 -0.228 -1.089 123.5 27.7 -62.7
H23 1.655 -1.698 1.148 17.0 -63.1 -28.4
H24 2.762 -1.119 3.254 49.7 -20.0 30.3
H25 -2.615 -0.286 -0.211 -12.9 -18.2 31.1
H26 -4.270 1.011 -1.518 -191.0 -3.1 53.0
H27 -1.275 2.400 -4.165 -11.9 17.2 -6.4
H28 0.444 1.113 -2.853 -71.9 5.8 7.8

Bond to hydrogen, length, relaxed length, force on H away from its neighbour:
C1–H19 1.059 1.080 76.9
C1–H20 1.071 1.082 39.6
C2–H21 1.090 1.084 -21.4
C3–H22 1.049 1.089 140.7
C5–H23 1.060 1.081 70.7
C6–H24 1.063 1.079 58.8
C13–H25 1.071 1.082 38.1
C14–H26 1.030 1.080 198.1
C17–H27 1.075 1.080 10.9
C18–H28 1.104 1.083 -71.3